**Enthalpies of isomers (calculated, isolated molecules, 298.15 K, ±0.012 eV)**

C12H16N2O4S:

isomer	relative enthalpy (eV)
CC[C@H]1Cc2nncc(C(=O)O)c2[C@H](S(C)(=O)=O)C1	0.000
CC[C@H]1Cc2nncc(C(=O)O)c2[C@@H](S(C)(=O)=O)C1	0.058

C12H18N2O3:

isomer	relative enthalpy (eV)
O=C(Nc1ccoc1)N[C@H]1CC[C@@H](CCO)C1	0.000
O=C(Nc1ccoc1)N[C@H]1CC[C@H](CCO)C1	0.117

C4H5ClFN:

isomer	relative enthalpy (eV)
FC/C=C\C=N/Cl	0.149
FC/C=C/C=N\Cl	0.038
FC/C=C/C=N/Cl	0.000
FC/C=C\C=N\Cl	0.095